Calculated positions (Å), displacements from the relaxed shape (Å), forces (eV/Å, ±0.009) and work on the way back, half of force times distance (eV), distorted molecules. Atoms in the order of the SMILES, hydrogens last

C=C[C@H](O)CC(=O)C[C@H]1CO1:

C1: at (-0.36, -3.77, 1.40); moved by (0.00, -0.02, 0.01); force (-2.15, -3.45, 1.05); work (-0.04)
C2: at (0.24, -2.83, 0.79); moved by (-0.05, -0.11, -0.07); force (-2.52, 6.09, 2.31); work (0.35)
C3: at (-0.06, -1.34, 1.09); moved by (0.01, -0.05, 0.00); force (-1.33, 0.53, -1.49); work (0.02)
O4: at (-1.22, -1.23, 1.90); moved by (-0.03, -0.01, -0.05); force (0.54, 2.00, 1.01); work (0.04)
C5: at (-0.51, -0.57, -0.27); moved by (-0.14, 0.03, -0.03); force (6.21, -5.02, 1.07); work (0.53)
C6: at (-0.65, 0.78, -0.07); moved by (0.00, -0.10, 0.02); force (-2.83, 6.13, -1.01); work (0.32)
O7: at (-0.83, 1.36, 0.99); moved by (-0.03, -0.05, 0.00); force (0.58, -0.45, 1.17); work (0.00)
C8: at (-0.80, 1.70, -1.31); moved by (-0.07, 0.01, 0.05); force (5.09, -3.25, -1.62); work (0.23)
C9: at (0.67, 2.35, -1.67); moved by (0.07, 0.00, -0.01); force (-6.38, 2.44, 1.96); work (0.23)
C10: at (1.57, 2.98, -0.62); moved by (0.11, 0.10, -0.01); force (-7.25, -6.50, -0.77); work (0.72)
O11: at (1.70, 1.73, -1.30); moved by (-0.06, 0.10, -0.07); force (5.86, -4.39, 1.40); work (0.44)
H12: at (-0.01, -4.78, 1.13); moved by (0.04, -0.01, -0.05); force (-0.57, 0.22, 0.75); work (0.03)
H13: at (-1.23, -3.55, 2.03); moved by (-0.03, 0.04, -0.01); force (0.46, -0.50, -0.29); work (0.02)
H14: at (1.10, -2.93, 0.38); moved by (-0.05, -0.05, 0.17); force (5.08, -1.03, -3.28); work (0.38)
H15: at (0.80, -0.77, 1.55); moved by (0.02, 0.01, 0.01); force (-0.70, -0.88, -0.49); work (0.01)
H16: at (-1.24, -0.23, 2.09); moved by (0.08, 0.05, -0.03); force (-0.26, -2.18, -0.31); work (0.06)
H17: at (-1.28, -1.17, -0.68); moved by (-0.04, -0.11, 0.03); force (-1.02, -0.19, -0.89); work (-0.02)
H18: at (0.50, -0.63, -0.89); moved by (0.03, 0.07, 0.05); force (-2.09, -0.12, 0.33); work (0.03)
H19: at (-1.52, 2.41, -1.24); moved by (-0.03, -0.05, 0.00); force (-2.10, 1.94, 0.41); work (0.02)
H20: at (-0.93, 1.00, -2.19); moved by (0.08, -0.05, 0.01); force (-0.32, 0.93, 0.72); work (0.03)
H21: at (0.68, 2.80, -2.57); moved by (-0.01, 0.02, 0.08); force (-0.09, 1.27, -3.23); work (0.12)
H22: at (2.23, 3.59, -0.80); moved by (0.08, -0.09, 0.05); force (6.50, 6.35, -1.96); work (0.07)
H23: at (1.16, 2.81, 0.28); moved by (0.02, 0.00, -0.14); force (-0.71, 0.04, 3.16); work (0.23)

Sum of the work: 3.83 eV. Energy above the relaxed shape: 3.67 eV

ClCCCC1CCC1:

Cl1: at (1.74, 3.08, 1.29); moved by (0.02, -0.05, 0.15); force (-0.52, 2.53, -0.96); work (0.14)
C2: at (1.88, 1.54, 1.98); moved by (0.01, 0.00, 0.03); force (-0.17, -1.08, 0.57); work (-0.01)
C3: at (0.84, 0.58, 1.46); moved by (0.05, 0.00, -0.04); force (-3.16, 5.18, 1.69); work (0.11)
C4: at (0.87, 0.11, 0.11); moved by (-0.01, -0.08, 0.08); force (6.06, 4.72, -3.28); work (0.35)
C5: at (-0.13, -0.68, -0.34); moved by (0.09, 0.10, 0.02); force (-6.43, -6.94, -3.42); work (0.67)
C6: at (-1.70, -0.22, -0.53); moved by (-0.02, 0.07, -0.19); force (1.15, -4.43, 6.73); work (0.81)
C7: at (-1.89, -1.21, -1.69); moved by (0.04, -0.08, -0.08); force (0.56, -0.18, 2.90); work (0.10)
C8: at (-0.37, -1.16, -1.91); moved by (0.04, -0.03, -0.06); force (-0.16, 2.13, 1.65); work (0.08)
H9: at (2.83, 1.26, 1.66); moved by (-0.03, 0.09, -0.04); force (1.33, -0.85, 0.17); work (0.06)
H10: at (1.83, 1.66, 3.08); moved by (0.01, -0.08, 0.07); force (0.00, -0.33, -0.68); work (0.01)
H11: at (0.95, -0.22, 2.01); moved by (0.06, 0.10, -0.11); force (0.18, -4.31, 3.54); work (0.40)
H12: at (-0.20, 1.12, 1.80); moved by (-0.01, 0.11, 0.08); force (2.02, -1.56, -1.12); work (0.14)
H13: at (0.86, 1.04, -0.56); moved by (0.07, -0.05, 0.02); force (0.16, -0.77, 0.51); work (-0.03)
H14: at (1.96, -0.31, -0.14); moved by (0.10, -0.06, 0.04); force (-1.92, 0.40, 0.58); work (0.10)
H15: at (-0.18, -1.72, 0.14); moved by (-0.05, -0.02, -0.08); force (0.09, 1.36, 0.14); work (0.02)
H16: at (-1.65, 0.80, -0.51); moved by (0.08, 0.02, 0.06); force (-0.68, 2.86, -1.11); work (0.03)
H17: at (-2.25, -0.55, 0.61); moved by (0.04, -0.06, 0.07); force (0.99, 1.18, -3.43); work (0.14)
H18: at (-2.53, -0.70, -2.33); moved by (0.04, 0.01, 0.05); force (-1.19, -0.18, -2.04); work (0.08)
H19: at (-2.30, -2.18, -1.22); moved by (-0.01, -0.05, 0.13); force (0.71, 1.55, -1.29); work (0.13)
H20: at (-0.13, -0.23, -2.44); moved by (-0.02, 0.06, 0.04); force (0.09, -0.43, -0.64); work (0.03)
H21: at (0.09, -2.03, -2.28); moved by (0.03, 0.00, -0.05); force (0.91, -0.86, -0.52); work (-0.03)

Sum of the work: 3.33 eV. Energy above the relaxed shape: 3.36 eV